## Bond dissociation enthalpy by substituent (calculated, gas phase, 298.15 K, ±1.8 kJ/mol)

substituent	molecule	product	bond dissociation enthalpy (kJ/mol)
vinyl	C=CCCC(C)S	[CH2]C=C + [CH2]C(C)S	310.5
phenyl	CC(S)CCc1ccccc1	[CH2]C(C)S + [CH2]c1ccccc1	323.5
ethynyl	C#CCCC(C)S	C#C[CH2] + [CH2]C(C)S	327.5
dimethylamino	CC(S)CCN(C)C	[CH2]C(C)S + [CH2]N(C)C	337.5
amino	CC(S)CCN	[CH2]C(C)S + [CH2]N	341.4
acetamido	CC(=O)NCCC(C)S	[CH2]NC(C)=O + [CH2]C(C)S	343.9
formyl	CC(S)CCC=O	[CH2]C(C)S + [CH2]C=O	346.1
mercapto	CC(S)CCS	[CH2]C(C)S + [CH2]S	347.2
acetyl	CC(=O)CCC(C)S	[CH2]C(C)=O + [CH2]C(C)S	352.5
carboxy	CC(S)CCC(=O)O	[CH2]C(C)S + [CH2]C(=O)O	360.0
hydroxy	CC(S)CCO	[CH2]C(C)S + [CH2]O	360.7
methyl	CCCC(C)S	[CH2]C + [CH2]C(C)S	366.7
isopropyl	CC(C)CCC(C)S	[CH2]C(C)C + [CH2]C(C)S	367.4
ethyl	CCCCC(C)S	[CH2]CC + [CH2]C(C)S	368.3
chloro	CC(S)CCCl	[CH2]C(C)S + [CH2]Cl	369.3
aminomethyl	CC(S)CCCN	[CH2]C(C)S + [CH2]CN	369.9
nitro	CC(S)CC[N+](=O)[O-]	[CH2]C(C)S + [CH2][N+](=O)[O-]	378.1
fluoro	CC(S)CCF	[CH2]C(C)S + [CH2]F	382.0
trifluoromethyl	CC(S)CCC(F)(F)F	[CH2]C(C)S + [CH2]C(F)(F)F	385.8
methylsulfonyl	CC(S)CCS(C)(=O)=O	[CH2]C(C)S + [CH2]S(C)(=O)=O	386.3

substituent	molecule	product	bond dissociation enthalpy (kJ/mol)
bromo	CSCNC(=O)c1cccc(Br)c1	CSCN[C]=O + Brc1c[c]ccc1	422.3
cyano	CSCNC(=O)c1cccc(C#N)c1	CSCN[C]=O + N#Cc1c[c]ccc1	423.2
H	CSCNC(=O)c1ccccc1	CSCN[C]=O + [c]1ccccc1	423.8
hydroxymethyl	CSCNC(=O)c1cccc(CO)c1	CSCN[C]=O + OCc1c[c]ccc1	423.8
methyl	CSCNC(=O)c1cccc(C)c1	CSCN[C]=O + Cc1c[c]ccc1	424.0
trifluoromethyl	CSCNC(=O)c1cccc(C(F)(F)F)c1	CSCN[C]=O + FC(F)(F)c1c[c]ccc1	424.1
nitro	CSCNC(=O)c1cccc([N+](=O)[O-])c1	CSCN[C]=O + O=[N+]([O-])c1c[c]ccc1	424.4
vinyl	C=Cc1cccc(C(=O)NCSC)c1	C=Cc1c[c]ccc1 + CSCN[C]=O	424.4
formyl	CSCNC(=O)c1cccc(C=O)c1	CSCN[C]=O + O=Cc1c[c]ccc1	424.6
isopropyl	CSCNC(=O)c1cccc(C(C)C)c1	CSCN[C]=O + CC(C)c1c[c]ccc1	424.6
ethyl	CCc1cccc(C(=O)NCSC)c1	CCc1c[c]ccc1 + CSCN[C]=O	424.8
phenyl	CSCNC(=O)c1cccc(-c2ccccc2)c1	CSCN[C]=O + [c]1cccc(-c2ccccc2)c1	424.9
tert-butyl	CSCNC(=O)c1cccc(C(C)(C)C)c1	CSCN[C]=O + CC(C)(C)c1c[c]ccc1	425.3
methylsulfonyl	CSCNC(=O)c1cccc(S(C)(=O)=O)c1	CSCN[C]=O + CS(=O)(=O)c1c[c]ccc1	425.5
carboxy	CSCNC(=O)c1cccc(C(=O)O)c1	CSCN[C]=O + O=C(O)c1c[c]ccc1	425.6
methylthio	CSCNC(=O)c1cccc(SC)c1	CSCN[C]=O + CSc1c[c]ccc1	425.6
hydroxy	CSCNC(=O)c1cccc(O)c1	CSCN[C]=O + Oc1c[c]ccc1	425.9
cyclopropyl	CSCNC(=O)c1cccc(C2CC2)c1	CSCN[C]=O + [c]1cccc(C2CC2)c1	425.9
methoxy	COc1cccc(C(=O)NCSC)c1	COc1c[c]ccc1 + CSCN[C]=O	426.3
acetoxy	CSCNC(=O)c1cccc(OC(C)=O)c1	CSCN[C]=O + CC(=O)Oc1c[c]ccc1	426.7

substituent	molecule	product	bond dissociation enthalpy (kJ/mol)
dimethylamino	COCOCN(C)C	CO[CH]OCN(C)C + [H]	406.0
H	COCOC	CO[CH]OC + [H]	406.3
ethyl	CCCOCOC	CCCO[CH]OC + [H]	406.4
cyclopropyl	COCOCC1CC1	CO[CH]OCC1CC1 + [H]	406.4
tert-butyl	COCOCC(C)(C)C	CO[CH]OCC(C)(C)C + [H]	406.6
acetyl	COCOCC(C)=O	CO[CH]OCC(C)=O + [H]	406.7
aminomethyl	COCOCCN	CO[CH]OCCN + [H]	407.1
acetamido	COCOCNC(C)=O	CO[CH]OCNC(C)=O + [H]	407.4
phenyl	COCOCc1ccccc1	CO[CH]OCc1ccccc1 + [H]	407.4
vinyl	C=CCOCOC	C=CCO[CH]OC + [H]	407.5
2-thienyl	COCOCc1cccs1	CO[CH]OCc1cccs1 + [H]	408.5
ethynyl	C#CCOCOC	C#CCO[CH]OC + [H]	409.5
hydroxymethyl	COCOCCO	CO[CH]OCCO + [H]	409.6
carboxy	COCOCC(=O)O	CO[CH]OCC(=O)O + [H]	409.7
acetoxy	COCOCOC(C)=O	CO[CH]OCOC(C)=O + [H]	410.2
2-furyl	COCOCc1ccco1	CO[CH]OCc1ccco1 + [H]	411.9
fluoro	COCOCF	CO[CH]OCF + [H]	413.3
nitro	COCOC[N+](=O)[O-]	CO[CH]OC[N+](=O)[O-] + [H]	414.4
methoxy	COCOCOC	CO[CH]OCOC + [H]	414.5
methylsulfonyl	COCOCS(C)(=O)=O	CO[CH]OCS(C)(=O)=O + [H]	415.6